Reaction thermochemistry (computed, gas phase, 298.15 K, ±3 kJ/mol)

reaction: heat of reaction (kJ/mol), ΔG (kJ/mol)
- CC(=O)NN(C(=O)O)N(C)C + ClCl -> CC(=O)NN(C(=O)O)N(C)CCl + Cl: -125, -122
- CC(=O)NN(C(=O)O)N(C)C + CO -> COC(=O)N(NC(C)=O)N(C)C + O: -9, -3
- CC(=O)NN(C(=O)O)N(C)C + C -> CC + CN(C)N(NC=O)C(=O)O: 41, 40
- CC(=O)NN(C(=O)O)N(C)C + ClCl -> CN(C)N(NC(=O)CCl)C(=O)O + Cl: -104, -101
- COc1csc(C#N)n1 + ClCl -> N#Cc1nc(OCCl)cs1 + Cl: -122, -118
- COc1csc(C#N)n1 + O[N+](=O)[O-] -> COc1nc(C#N)sc1[N+](=O)[O-] + O: -87, -82
- COc1csc(C#N)n1 + O -> COc1csc(C(N)=O)n1: -105, -58